Reaction energies (computed, gas phase, 298.15 K, machine-learned potential, ±0.7 kcal/mol)

| reaction | heat of reaction (kcal/mol) | ΔG (kcal/mol) |
| --- | --- | --- |
| CCC=COc1ccccc1 + C=CC=C → CCC1CC=CCC1Oc1ccccc1 | -39.8 | -24.4 |
| CCC=COc1ccccc1 + Cl → CCCC(Cl)Oc1ccccc1 | -16.5 | -5.4 |
| CCC=COc1ccccc1 + Cl → CCC(Cl)COc1ccccc1 | -14.7 | -3.6 |
| CCC=COc1ccccc1 + ClCl → CC(Cl)C=COc1ccccc1 + Cl | -31.0 | -30.0 |
| CC1CC(=O)N(S)C1 + ClCl → CC1(Cl)CC(=O)N(S)C1 + Cl | -30.9 | -30.1 |
| CC1CC(=O)N(S)C1 + ClCl → CC1CC(=O)N(S)C1Cl + Cl | -33.1 | -32.2 |
| Cc1cccc2ccc(C(F)(F)F)cc12 + O[N+](=O)[O-] → Cc1cccc2c([N+](=O)[O-])cc(C(F)(F)F)cc12 + O | -25.0 | -23.6 |
| Cc1cccc2ccc(C(F)(F)F)cc12 + O[N+](=O)[O-] → Cc1cccc2ccc(C(F)(F)F)c([N+](=O)[O-])c12 + O | -16.8 | -14.9 |
| Cc1cccc2ccc(C(F)(F)F)cc12 + C → Cc1ccc2cccc(C)c2c1 + FC(F)F | 5.7 | 3.5 |
| Cc1cccc2ccc(C(F)(F)F)cc12 + ClCl → Cc1cccc2cc(Cl)c(C(F)(F)F)cc12 + Cl | -26.0 | -25.3 |
| COC(N)C(=O)OCC=O + C#N → COC(N)C(=O)OCC(O)C#N | -13.5 | -2.7 |
| COC(N)C(=O)OCC=O + O → COC(N)C(=O)O + O=CCO | 1.4 | -0.4 |
| COC(N)C(=O)OCC=O + ClCl → NC(OCCl)C(=O)OCC=O + Cl | -30.4 | -29.7 |
| COC(N)C(=O)OCC=O + CO → COC(O)COC(=O)C(N)OC | -13.7 | -1.0 |
| O=C(O)COP(=O)(O)O + CN → CNC(=O)COP(=O)(O)O + O | -8.8 | -8.2 |
| O=C(O)COP(=O)(O)O + C → CCOP(=O)(O)O + O=CO | 8.6 | 5.1 |
| O=C(O)COP(=O)(O)O + O → O=C(O)CO + O=P(O)(O)O | 3.0 | 0.8 |
| O=C(O)COP(=O)(O)O + ClCl → O=C(O)C(Cl)OP(=O)(O)O + Cl | -24.0 | -23.4 |
| CC=Cc1ccncc1 + C → C=CC + Cc1ccncc1 | 6.6 | 4.3 |
| CC=Cc1ccncc1 + ClCl → ClCC=Cc1ccncc1 + Cl | -26.9 | -26.3 |
| CC=Cc1ccncc1 + Br → CCC(Br)c1ccncc1 | -13.5 | -2.5 |
| CC=Cc1ccncc1 + Cl → CCC(Cl)c1ccncc1 | -11.3 | -0.3 |
| CC(=O)Oc1ccc(C(F)(F)F)cc1 + O[N+](=O)[O-] → CC(=O)Oc1ccc(C(F)(F)F)cc1[N+](=O)[O-] + O | -24.9 | -22.7 |
| CC(=O)Oc1ccc(C(F)(F)F)cc1 + ClCl → CC(=O)Oc1ccc(C(F)(F)F)c(Cl)c1 + Cl | -25.4 | -24.7 |
| CC(=O)Oc1ccc(C(F)(F)F)cc1 + ClCl → O=C(CCl)Oc1ccc(C(F)(F)F)cc1 + Cl | -22.3 | -21.3 |
| CC(=O)Oc1ccc(C(F)(F)F)cc1 + O → CC(=O)O + Oc1ccc(C(F)(F)F)cc1 | -2.8 | -4.1 |
| COCCC(=O)C(O)CCl + C → CC(O)CCl + COCCC=O | 8.7 | 5.1 |
| COCCC(=O)C(O)CCl + C#N → COCCC(O)(C#N)C(O)CCl | -11.9 | -0.9 |
| COCCC(=O)C(O)CCl + C → CCCOC + O=CC(O)CCl | 11.2 | 7.8 |
| COCCC(=O)C(O)CCl + O → COCCC(=O)C(O)CO + Cl | 3.9 | 3.4 |
| CC(=O)c1cc(C)cc(C(C)c2cnnnc2)c1 + ClCl → CC(=O)c1cc(C)cc(C(C)(Cl)c2cnnnc2)c1 + Cl | -28.3 | -27.3 |
| CC(=O)c1cc(C)cc(C(C)c2cnnnc2)c1 + [H][H] → Cc1cc(C(C)O)cc(C(C)c2cnnnc2)c1 | -12.3 | -3.6 |
| CC(=O)c1cc(C)cc(C(C)c2cnnnc2)c1 + C → CC(=O)c1cc(C)cc(C)c1 + CCc1cnnnc1 | 3.1 | -1.0 |
| CC(=O)c1cc(C)cc(C(C)c2cnnnc2)c1 + ClCl → Cc1cc(C(=O)CCl)cc(C(C)c2cnnnc2)c1 + Cl | -24.1 | -23.1 |
| O=C1OC(C2CC2)CC1O → O=C1C=CC(C2CC2)O1 + O | 6.8 | -4.4 |
| O=C1OC(C2CC2)CC1O → O=C1CC(C2CC2)OC1=O + [H][H] | 23.2 | 14.2 |
| O=C1OC(C2CC2)CC1O + ClCl → O=C1OC(C2(Cl)CC2)CC1O + Cl | -28.8 | -28.0 |
| O=C1OC(C2CC2)CC1O + ClCl → O=C1OC(Cl)(C2CC2)CC1O + Cl | -31.8 | -30.9 |
| COCC(C)(CSC)c1cnn[nH]1 + ClCl → COCC(C)(CSCCl)c1cnn[nH]1 + Cl | -27.1 | -26.2 |
| COCC(C)(CSC)c1cnn[nH]1 + ClCl → CSCC(C)(COCCl)c1cnn[nH]1 + Cl | -31.0 | -30.1 |
| COCC(C)(CSC)c1cnn[nH]1 + C → CCSC + COCC(C)c1cnn[nH]1 | 5.1 | 1.9 |
| COCC(C)(CSC)c1cnn[nH]1 + ClCl → COCC(C)(CSC)c1[nH]nnc1Cl + Cl | -25.9 | -24.8 |
| OCCC1CSCS1 + ClCl → OCCC1CSC(Cl)S1 + Cl | -27.4 | -27.1 |
| OCCC1CSCS1 + C → CCC1CSCS1 + CO | 6.4 | 3.7 |
| OCCC1CSCS1 + C → CC1CSCS1 + CCO | 3.6 | 0.9 |
| OCCC1CSCS1 → O=CCC1CSCS1 + [H][H] | 16.9 | 7.7 |